**Computed conformers of Cc1nnc(CCc2cnc3[nH]ccc3c2)s1 (isolated molecules, atoms numbered as in the SMILES, hydrogens last, from a machine-learned potential, ±0.1 kcal/mol)**

{"conformer": "1", "shape": "N4-C5-C6-C7 -67°; C5-C6-C7-C8 -59°; C6-C7-C8-C9 -85°", "relative_energy_kcal_per_mol": 0.00}
{"conformer": "2", "shape": "N4-C5-C6-C7 -77°; C5-C6-C7-C8 -59°; C6-C7-C8-C9 95°", "relative_energy_kcal_per_mol": 0.39}
{"conformer": "3", "shape": "N4-C5-C6-C7 -79°; C5-C6-C7-C8 -59°; C6-C7-C8-C9 97°", "relative_energy_kcal_per_mol": 0.40}
{"conformer": "4", "shape": "N4-C5-C6-C7 -74°; C5-C6-C7-C8 -59°; C6-C7-C8-C9 94°", "relative_energy_kcal_per_mol": 0.40}
{"conformer": "5", "shape": "N4-C5-C6-C7 -74°; C5-C6-C7-C8 -60°; C6-C7-C8-C9 92°", "relative_energy_kcal_per_mol": 0.41}